Computed positions (Å), relaxed molecules. Atoms in the order of the SMILES, hydrogens last

C=CC[C@H](N)CC(N)=O

C1: at (1.847, 2.771, 0.250)
C2: at (1.684, 1.551, 0.760)
C3: at (0.361, 0.920, 1.053)
C4: at (0.057, -0.251, 0.106)
N5: at (-0.018, 0.152, -1.302)
C6: at (-1.241, -0.939, 0.518)
C7: at (-1.508, -2.310, -0.086)
N8: at (-1.103, -2.477, -1.365)
O9: at (-2.066, -3.181, 0.557)
H10: at (2.829, 3.173, 0.046)
H11: at (0.996, 3.408, 0.040)
H12: at (2.562, 0.944, 0.963)
H13: at (-0.437, 1.663, 0.967)
H14: at (0.352, 0.548, 2.080)
H15: at (0.874, -0.974, 0.184)
H16: at (0.839, 0.625, -1.566)
H17: at (-0.761, 0.834, -1.414)
H18: at (-1.266, -1.083, 1.595)
H19: at (-2.087, -0.292, 0.263)
H20: at (-0.648, -1.715, -1.847)
H21: at (-1.266, -3.366, -1.801)

Bonds of each atom but hydrogen, with their lengths:
C1: C2 1.332, H10 1.081, H11 1.084
C2: C1 1.332, C3 1.495, H12 1.087
C3: C2 1.495, C4 1.536, H13 1.094, H14 1.092
C4: C3 1.536, N5 1.466, C6 1.526, H15 1.094
N5: C4 1.466, H16 1.014, H17 1.015
C6: C4 1.526, C7 1.522, H18 1.087, H19 1.095
C7: C6 1.522, N8 1.352, O9 1.218
N8: C7 1.352, H20 1.010, H21 1.003
O9: C7 1.218

Angles: C1–C2–C3 125°, C2–C3–C4 112°, C3–C4–N5 113°, C3–C4–C6 110°, N5–C4–C6 110°, C4–C6–C7 117°, C6–C7–N8 116°, C6–C7–O9 121°, N8–C7–O9 123°

C4 [C@H]: H15, N5, C6 anticlockwise seen from C3

CC(=O)C[C@@H]1CC[C@H]([SiH3])CC1

C1: at (-3.538, -0.227, 2.617)
C2: at (-2.572, 0.350, 1.614)
O3: at (-2.350, 1.539, 1.555)
C4: at (-1.904, -0.641, 0.683)
C5: at (-0.686, -0.096, -0.041)
C6: at (-0.253, -1.040, -1.173)
C7: at (1.227, -0.858, -1.548)
C8: at (1.673, 0.589, -1.319)
Si9: at (3.382, 0.923, -2.002)
C10: at (1.602, 0.921, 0.188)
C11: at (0.490, 0.135, 0.900)
H12: at (-4.086, 0.571, 3.108)
H13: at (-4.227, -0.921, 2.135)
H14: at (-2.979, -0.794, 3.361)
H15: at (-2.671, -0.952, -0.037)
H16: at (-1.649, -1.543, 1.248)
H17: at (-0.964, 0.871, -0.466)
H18: at (-0.883, -0.865, -2.048)
H19: at (-0.422, -2.076, -0.867)
H20: at (1.387, -1.165, -2.584)
H21: at (1.850, -1.514, -0.934)
H22: at (0.978, 1.244, -1.856)
H23: at (4.349, 0.001, -1.367)
H24: at (3.801, 2.310, -1.713)
H25: at (3.418, 0.707, -3.465)
H26: at (2.558, 0.704, 0.674)
H27: at (1.429, 1.990, 0.312)
H28: at (0.171, 0.675, 1.792)
H29: at (0.867, -0.839, 1.231)

Bonds of each atom but hydrogen, with their lengths:
C1: C2 1.507, H12 1.085, H13 1.090, H14 1.090
C2: C1 1.507, O3 1.211, C4 1.515
O3: C2 1.211
C4: C2 1.515, C5 1.518, H15 1.097, H16 1.094
C5: C4 1.518, C6 1.536, C11 1.524, H17 1.092
C6: C5 1.536, C7 1.538, H18 1.092, H19 1.093
C7: C6 1.538, C8 1.531, H20 1.092, H21 1.093
C8: C7 1.531, Si9 1.870, C10 1.545, H22 1.096
Si9: C8 1.870, H23 1.479, H24 1.477, H25 1.479
C10: C8 1.545, C11 1.537, H26 1.094, H27 1.090
C11: C5 1.524, C10 1.537, H28 1.090, H29 1.096

Angles: C1–C2–O3 122°, C1–C2–C4 116°, O3–C2–C4 122°, C2–C4–C5 114°, C4–C5–C6 111°, C4–C5–C11 112°, C6–C5–C11 109°, C5–C6–C7 112°, C6–C7–C8 111°, C7–C8–Si9 112°, C7–C8–C10 110°, Si9–C8–C10 111°, C8–C10–C11 112°, C5–C11–C10 110°

C8 [C@H]: H22, Si9, C10 anticlockwise seen from C7

F/C=C/C=C\C=C\Br

F1: at (-3.045, 0.681, -2.322)
C2: at (-1.854, 0.084, -2.203)
C3: at (-1.142, 0.166, -1.080)
C4: at (0.146, -0.487, -0.968)
C5: at (0.952, -0.472, 0.113)
C6: at (0.676, 0.203, 1.366)
C7: at (1.542, 0.164, 2.383)
Br8: at (1.224, 1.024, 4.020)
H9: at (-1.560, -0.447, -3.098)
H10: at (-1.548, 0.735, -0.256)
H11: at (0.481, -1.037, -1.839)
H12: at (1.892, -1.006, 0.053)
H13: at (-0.250, 0.749, 1.485)
H14: at (2.486, -0.359, 2.345)

Bonds of each atom but hydrogen, with their lengths:
F1: C2 1.338
C2: F1 1.338, C3 1.332, H9 1.081
C3: C2 1.332, C4 1.448, H10 1.081
C4: C3 1.448, C5 1.348, H11 1.083
C5: C4 1.348, C6 1.450, H12 1.083
C6: C5 1.450, C7 1.336, H13 1.082
C7: C6 1.336, Br8 1.876, H14 1.080
Br8: C7 1.876

Angles: F1–C2–C3 122°, C2–C3–C4 121°, C3–C4–C5 126°, C4–C5–C6 126°, C5–C6–C7 121°, C6–C7–Br8 123°

C2=C3 E: F1 and C4 on opposite sides
C4=C5 Z: C3 and C6 on the same side
C6=C7 E: C5 and Br8 on opposite sides

O=C(O)/C=C/C=C\C=C/c1ccc(Cl)cc1

O1: at (4.119, -0.514, 3.681)
C2: at (4.182, -1.534, 3.041)
O3: at (5.074, -2.511, 3.317)
C4: at (3.337, -1.886, 1.889)
C5: at (2.391, -1.032, 1.465)
C6: at (1.529, -1.299, 0.339)
C7: at (0.575, -0.461, -0.131)
C8: at (0.303, 0.869, 0.372)
C9: at (-0.716, 1.664, -0.015)
C10: at (-1.815, 1.324, -0.927)
C11: at (-2.456, 0.082, -0.905)
C12: at (-3.501, -0.201, -1.775)
C13: at (-3.915, 0.769, -2.676)
Cl14: at (-5.218, 0.425, -3.761)
C15: at (-3.312, 2.020, -2.708)
C16: at (-2.275, 2.290, -1.828)
H17: at (5.583, -2.199, 4.076)
H18: at (3.511, -2.839, 1.409)
H19: at (2.286, -0.103, 2.012)
H20: at (1.666, -2.251, -0.159)
H21: at (-0.008, -0.793, -0.979)
H22: at (1.008, 1.289, 1.077)
H23: at (-0.727, 2.678, 0.367)
H24: at (-2.158, -0.662, -0.178)
H25: at (-4.002, -1.158, -1.747)
H26: at (-3.657, 2.766, -3.408)
H27: at (-1.805, 3.266, -1.845)

Bonds of each atom but hydrogen, with their lengths:
O1: C2 1.206
C2: O1 1.206, O3 1.351, C4 1.471
O3: C2 1.351, H17 0.966
C4: C2 1.471, C5 1.343, H18 1.081
C5: C4 1.343, C6 1.443, H19 1.083
C6: C5 1.443, C7 1.354, H20 1.083
C7: C6 1.354, C8 1.448, H21 1.081
C8: C7 1.448, C9 1.349, H22 1.082
C9: C8 1.349, C10 1.468, H23 1.084
C10: C9 1.468, C11 1.398, C16 1.399
C11: C10 1.398, C12 1.389, H24 1.082
C12: C11 1.389, C13 1.387, H25 1.081
C13: C12 1.387, Cl14 1.730, C15 1.389
Cl14: C13 1.730
C15: C13 1.389, C16 1.387, H26 1.080
C16: C10 1.399, C15 1.387, H27 1.083

Angles: O1–C2–O3 123°, O1–C2–C4 126°, O3–C2–C4 111°, C2–C4–C5 120°, C4–C5–C6 123°, C5–C6–C7 125°, C6–C7–C8 125°, C7–C8–C9 126°, C8–C9–C10 127°, C9–C10–C11 123°, C9–C10–C16 119°, C11–C10–C16 118°, C10–C11–C12 121°, C11–C12–C13 119°, C12–C13–Cl14 120°, C12–C13–C15 121°, Cl14–C13–C15 119°, C13–C15–C16 119°, C10–C16–C15 121°

C4=C5 E: C2 and C6 on opposite sides
C6=C7 Z: C5 and C8 on the same side
C8=C9 Z: C7 and C10 on the same side